**Computed conformers (gas phase, atoms numbered as in the SMILES, hydrogens last, ±0.4 kJ/mol)**

**Clc1ccc(/C=C\[C@@H]2C[C@H]2c2cccs2)cc1**

conformer: shape | relative energy (kJ/mol)
1: C4-C5-C6-C7 145°; C6-C7-C8-C9 -166°; C9-C10-C11-C12 -16° | 0.0
2: C4-C5-C6-C7 145°; C6-C7-C8-C9 -172°; C9-C10-C11-C12 65° | 1.9
3: C4-C5-C6-C7 32°; C6-C7-C8-C9 120°; C9-C10-C11-C12 -150° | 2.0
4: C4-C5-C6-C7 33°; C6-C7-C8-C9 121°; C9-C10-C11-C12 39° | 4.2

**O=C(CC(F)F)[C@@H](O)[N+](=O)[O-]**

1: O1-C2-C3-C4 79°; C2-C3-C4-F5 178°; O1-C2-C7-O8 -11°; C2-C7-O8-H16 24°; C2-C7-N9-O10 -93°; hydrogen bond O8-H···O1 2.09 Å | 0.0
2: O1-C2-C3-C4 -16°; C2-C3-C4-F5 172°; O1-C2-C7-O8 -13°; C2-C7-O8-H16 24°; C2-C7-N9-O10 84°; hydrogen bond O8-H···O1 2.08 Å | 0.4
3: O1-C2-C3-C4 140°; C2-C3-C4-F5 -167°; O1-C2-C7-O8 -9°; C2-C7-O8-H16 20°; C2-C7-N9-O10 80°; hydrogen bond O8-H···O1 2.04 Å | 0.7
4: O1-C2-C3-C4 100°; C2-C3-C4-F5 -56°; O1-C2-C7-O8 -14°; C2-C7-O8-H16 24°; C2-C7-N9-O10 81°; hydrogen bond O8-H···O1 2.08 Å | 1.8

**COc1ccc(/C=C(\C)P(C)C)cc1**

1: C1-O2-C3-C4 179°; C5-C6-C7-C8 144°; C7-C8-P10-C11 -139° | 0.0
2: C1-O2-C3-C4 1°; C5-C6-C7-C8 146°; C7-C8-P10-C11 -136° | 0.0
3: C1-O2-C3-C4 1°; C5-C6-C7-C8 -37°; C7-C8-P10-C11 -19° | 0.2